Conformers, computed (gas phase, atoms numbered as in the SMILES, hydrogens last, ±0.4 kJ/mol)

N#C/C=C/[C@@H](C=O)c1ccc(C#N)cc1

| conformer | shape | energy above the lowest (kJ/mol) |
| --- | --- | --- |
| 1 | C3-C4-C5-C6 -135°; C4-C5-C6-O7 3°; C4-C5-C8-C9 105° | 0.00 |
| 2 | C3-C4-C5-C6 126°; C4-C5-C6-O7 10°; C4-C5-C8-C9 109° | 2.12 |
| 3 | C3-C4-C5-C6 112°; C4-C5-C6-O7 -119°; C4-C5-C8-C9 -53° | 6.44 |

CSCNC(=O)c1cccc(F)c1

| conformer | shape | energy above the lowest (kJ/mol) |
| --- | --- | --- |
| 1 | C1-S2-C3-N4 -65°; S2-C3-N4-C5 103°; C3-N4-C5-O6 7°; N4-C5-C7-C8 159° | 0.00 |
| 2 | C1-S2-C3-N4 -66°; S2-C3-N4-C5 106°; C3-N4-C5-O6 9°; N4-C5-C7-C8 26° | 0.19 |
| 3 | C1-S2-C3-N4 -66°; S2-C3-N4-C5 106°; C3-N4-C5-O6 8°; N4-C5-C7-C8 -153° | 0.90 |

O[C@@H](c1cnncc1Br)N1CCCC1

| conformer | shape | energy above the lowest (kJ/mol) |
| --- | --- | --- |
| 1 | H15-O1-C2-C3 167°; O1-C2-C3-C4 21°; O1-C2-N10-C11 -56° | 0.00 |
| 2 | H15-O1-C2-C3 -171°; O1-C2-C3-C4 39°; O1-C2-N10-C11 -68° | 0.28 |
| 3 | H15-O1-C2-C3 -65°; O1-C2-C3-C4 85°; O1-C2-N10-C11 175° | 2.20 |
| 4 | H15-O1-C2-C3 -69°; O1-C2-C3-C4 -120°; O1-C2-N10-C11 179° | 2.42 |
| 5 | H15-O1-C2-C3 -167°; O1-C2-C3-C4 36°; O1-C2-N10-C11 -73° | 7.01 |

CC[C@@H]1CCSC1

| conformer | shape | energy above the lowest (kJ/mol) |
| --- | --- | --- |
| 1 | C1-C2-C3-C4 -178° | 0.00 |
| 2 | C1-C2-C3-C4 -64° | 0.57 |
| 3 | C1-C2-C3-C4 -63° | 2.33 |
| 4 | C1-C2-C3-C4 58° | 5.56 |
| 5 | C1-C2-C3-C4 63° | 12.18 |

19
CC[C@@H]1CCSC1 conformer 1, 0.00 kJ/mol
C 1.723 -1.717 0.552
C 0.252 -1.374 0.365
C -0.007 0.121 0.234
C -1.486 0.466 0.099
C -1.566 1.959 -0.187
S -0.171 2.325 -1.306
C 0.664 0.736 -0.992
H 2.127 -1.217 1.433
H 1.865 -2.789 0.681
H 2.316 -1.406 -0.308
H -0.321 -1.756 1.214
H -0.139 -1.877 -0.524
H 0.381 0.629 1.124
H -2.047 0.205 0.998
H -1.909 -0.094 -0.739
H -2.494 2.246 -0.673
H -1.453 2.539 0.727
H 1.725 0.920 -0.842
H 0.540 0.083 -1.858

19
CC[C@@H]1CCSC1 conformer 2, 0.57 kJ/mol
C -1.099 -0.698 2.007
C -1.352 -0.141 0.613
C -0.155 -0.276 -0.320
C 1.070 0.523 0.113
C 2.083 0.422 -1.018
S 1.119 0.492 -2.566
C -0.475 0.212 -1.730
H -0.317 -0.141 2.522
H -0.786 -1.742 1.958
H -1.998 -0.648 2.619
H -2.208 -0.654 0.168
H -1.625 0.915 0.681
H 0.132 -1.331 -0.381
H 0.779 1.567 0.259
H 1.495 0.156 1.048
H 2.623 -0.523 -0.977
H 2.802 1.236 -1.012
H -1.033 1.148 -1.690
H -1.054 -0.516 -2.295

19
CC[C@@H]1CCSC1 conformer 3, 2.33 kJ/mol
C -1.863 0.699 1.053
C -0.354 0.823 0.900
C 0.146 0.550 -0.519
C -0.128 -0.878 -0.992
C 0.800 -1.793 -0.201
S 2.373 -0.885 -0.038
C 1.664 0.699 -0.609
H -2.177 0.988 2.055
H -2.381 1.345 0.342
H -2.206 -0.322 0.885
H -0.048 1.835 1.175
H 0.153 0.153 1.598
H -0.328 1.265 -1.198
H 0.114 -0.952 -2.054
H -1.171 -1.168 -0.868
H 0.403 -2.006 0.790
H 0.984 -2.735 -0.712
H 2.038 1.499 0.027
H 1.982 0.883 -1.633

19
CC[C@@H]1CCSC1 conformer 4, 5.56 kJ/mol
C 1.750 -1.355 -0.199
C 0.261 -1.470 -0.501
C -0.590 -0.270 -0.083
C -0.170 1.063 -0.694
C -1.091 2.115 -0.095
S -1.301 1.649 1.658
C -0.628 -0.030 1.424
H 1.941 -1.250 0.868
H 2.274 -2.247 -0.538
H 2.199 -0.501 -0.705
H -0.137 -2.363 -0.015
H 0.126 -1.623 -1.575
H -1.619 -0.463 -0.405
H -0.237 1.049 -1.783
H 0.862 1.287 -0.420
H -0.674 3.118 -0.145
H -2.063 2.113 -0.586
H -1.269 -0.746 1.935
H 0.368 -0.077 1.860

O=C(O)CC(=O)/C=C/Cc1ccccc1

| conformer | shape | energy above the lowest (kJ/mol) |
| --- | --- | --- |
| 1 | O1-C2-O3-H16 -180°; O1-C2-C4-C5 178°; C2-C4-C5-O6 2°; C4-C5-C7-C8 -178°; C7-C8-C9-C10 1°; hydrogen bond O3-H···O6 1.71 Å | 0.00 |
| 2 | O1-C2-O3-H16 180°; O1-C2-C4-C5 -180°; C2-C4-C5-O6 0°; C4-C5-C7-C8 0°; C7-C8-C9-C10 0°; hydrogen bond O3-H···O6 1.70 Å | 1.19 |
| 3 | O1-C2-O3-H16 -179°; O1-C2-C4-C5 175°; C2-C4-C5-O6 6°; C4-C5-C7-C8 1°; C7-C8-C9-C10 121°; hydrogen bond O3-H···O6 1.70 Å | 2.08 |
| 4 | O1-C2-O3-H16 178°; O1-C2-C4-C5 -175°; C2-C4-C5-O6 -5°; C4-C5-C7-C8 178°; C7-C8-C9-C10 -119°; hydrogen bond O3-H···O6 1.71 Å | 3.70 |
| 5 | O1-C2-O3-H16 -1°; O1-C2-C4-C5 -1°; C2-C4-C5-O6 118°; C4-C5-C7-C8 -179°; C7-C8-C9-C10 -2° | 6.13 |

O=C(O)CC(=O)/C=C\Cc1ccccc1

| conformer | shape | energy above the lowest (kJ/mol) |
| --- | --- | --- |
| 1 | O1-C2-O3-H16 -175°; O1-C2-C4-C5 163°; C2-C4-C5-O6 18°; C4-C5-C7-C8 165°; C7-C8-C9-C10 107°; hydrogen bond O3-H···O6 1.73 Å | 0.00 |
| 2 | O1-C2-O3-H16 180°; O1-C2-C4-C5 -179°; C2-C4-C5-O6 -2°; C4-C5-C7-C8 -163°; C7-C8-C9-C10 -108°; hydrogen bond O3-H···O6 1.72 Å | 0.05 |
| 3 | O1-C2-O3-H16 -180°; O1-C2-C4-C5 -179°; C2-C4-C5-O6 -1°; C4-C5-C7-C8 -171°; C7-C8-C9-C10 131°; hydrogen bond O3-H···O6 1.71 Å | 1.82 |
| 4 | O1-C2-O3-H16 -176°; O1-C2-C4-C5 168°; C2-C4-C5-O6 12°; C4-C5-C7-C8 165°; C7-C8-C9-C10 -129°; hydrogen bond O3-H···O6 1.72 Å | 1.84 |
| 5 | O1-C2-O3-H16 -174°; O1-C2-C4-C5 159°; C2-C4-C5-O6 23°; C4-C5-C7-C8 -168°; C7-C8-C9-C10 156°; hydrogen bond O3-H···O6 1.73 Å | 2.22 |